# Calculated geometry (gas phase, Å, at the energy minimum)

## CS[C@@H]1CCC[C@H](OC(C)=O)C1, C9H16O2S

Rotational constants (GHz): 1.167, 0.480, 0.366

28
C9H16O2S
H -0.4537 1.6864 2.3534
H 2.0601 -3.3021 -2.7073
H 2.1491 -1.7376 2.0911
C 1.2059 -1.3060 1.7560
C -0.3029 0.8049 0.4063
H 1.8180 0.7121 2.1700
H 0.4096 -1.9948 2.0536
C -1.6108 1.9562 -1.1956
H -0.0951 -0.4321 -1.3305
H 0.9522 -0.0476 3.4913
O -1.5749 1.3573 0.0086
H 2.6496 -1.6961 -2.2507
C 0.9758 0.0554 2.4065
H -3.6940 1.6471 -1.4947
C -2.9870 2.4737 -1.4926
C -0.0977 -0.5519 -0.2479
H -3.2944 3.1682 -0.7136
H -1.1742 0.0856 2.2134
H -2.9861 2.9674 -2.4575
H 0.4790 1.4929 0.0797
H 0.9337 -1.9402 -2.6607
C -0.3185 0.6971 1.9159
C 1.2046 -1.1825 0.2356
O -0.6565 2.0565 -1.9248
C 1.8066 -2.3817 -2.1868
H 2.0488 -0.5552 -0.0690
H -0.9305 -1.2064 0.0225
S 1.4833 -2.8267 -0.4720

## CS[C@@H]1CCC[C@H](OS(=O)(=O)O)C1, C7H14O4S2

Rotational constants (GHz): 1.067, 0.344, 0.282

27
C7H14O4S2
H 1.6353 0.1372 -2.2384
O -1.8050 -0.9775 2.4101
C 1.9575 1.2830 -0.4416
H 0.6462 -0.7581 4.4302
C -2.8254 0.0910 -2.3414
H 1.1784 1.8289 -2.3856
C 1.1676 0.9734 -1.7101
H 2.4377 0.3644 1.4660
H 0.1482 -1.4489 -0.8756
C -0.3080 -0.5766 -0.4021
O 0.4998 -1.4029 1.7317
H -0.0072 0.5855 1.3890
O -0.4078 -2.7341 3.4739
O -0.0378 -0.3603 3.8777
H 2.3969 -0.7600 0.1093
H -3.1335 1.0040 -1.8357
C 1.9124 0.1176 0.5434
H -1.3298 -0.8329 -0.1278
H -2.9542 -0.7621 -1.6803
C -0.2729 0.5971 -1.3773
S -1.1293 0.2317 -2.9296
H -0.7714 1.4614 -0.9264
H 2.9931 1.5110 -0.6928
C 0.4742 -0.2326 0.8495
H -3.4476 -0.0517 -3.2213
H 1.5439 2.1769 0.0335
S -0.5613 -1.4653 2.8717